Calculated tautomers (gas phase, 298.15 K, ±2 kJ/mol):

tautomer A	tautomer B	ΔH (A to B) (kJ/mol)	ΔG (A to B) (kJ/mol)	B at equilibrium (%)
N=C(O)c1c[nH]c([N+](=O)[O-])n1	NC(=O)c1c[nH]c([N+](=O)[O-])n1	-55.7	-57.8	>99
N=C(O)c1cnc([N+](=O)[O-])[nH]1	NC(=O)c1c[nH]c([N+](=O)[O-])n1	-63.8	-64.7	>99
NC(O)=C1C=NC([N+](=O)[O-])=N1	NC(=O)c1c[nH]c([N+](=O)[O-])n1	-82.3	-83.1	>99
N=C(O)C1C=NC([N+](=O)[O-])=N1	NC(=O)c1c[nH]c([N+](=O)[O-])n1	-162.8	-161.9	>99